# Calculated conformers of FC(F)(F)O[C@@H]1CC[C@@H]1c1cccs1 (isolated molecules, atoms numbered as in the SMILES, hydrogens last, machine-learned potential, ±0.4 kJ/mol)

conformer: shape, ΔE (kJ/mol)
1: F1-C2-O5-C6 57°; C2-O5-C6-C7 -84°; C8-C9-C10-C11 -11°, 0.0
2: F1-C2-O5-C6 -63°; C2-O5-C6-C7 -84°; C8-C9-C10-C11 155°, 0.5
3: F1-C2-O5-C6 69°; C2-O5-C6-C7 -155°; C8-C9-C10-C11 -38°, 1.3
4: F1-C2-O5-C6 -173°; C2-O5-C6-C7 -168°; C8-C9-C10-C11 -62°, 1.4
5: F1-C2-O5-C6 -64°; C2-O5-C6-C7 -97°; C8-C9-C10-C11 143°, 2.5